# Dissociation curves (computed, isolated molecules, molecules kept rigid in the shapes that they have in contact, zero with the same shapes far apart, ±0.004 eV)

## furan, c1ccoc1 and neopentane, CC(C)(C)C, C···C

distance (Å)	interaction energy (eV)
3.50	-0.042
3.70	-0.090
3.90	-0.101
4.10	-0.095
4.30	-0.082
4.60	-0.062
4.90	-0.045
5.40	-0.027
5.90	-0.016
6.90	-0.006
7.90	-0.003
9.90	-0.001

## C=C([SiH3])/C=C/Cl and methylamine, CN, Si···N

distance (Å)	interaction energy (eV)
3.59	-0.161
3.79	-0.204
3.99	-0.215
4.19	-0.206
4.39	-0.188
4.69	-0.152
4.99	-0.117
5.49	-0.070
5.99	-0.040
6.99	-0.012
7.99	-0.003
9.99	0.001

## methylamine, CN and dimethylamine, CNC, N···H

distance (Å)	interaction energy (eV)
1.80	-0.065
2.00	-0.164
2.20	-0.185
2.40	-0.174
2.60	-0.151
2.90	-0.114
3.20	-0.084
3.70	-0.050
4.20	-0.030
5.20	-0.013
6.20	-0.006
8.20	-0.002

## C=CCC(N)=S and toluene, Cc1ccccc1, S···C

distance (Å)	interaction energy (eV)
3.54	-0.150
3.74	-0.257
3.94	-0.282
4.14	-0.267
4.34	-0.237
4.64	-0.186
4.94	-0.142
5.44	-0.089
5.94	-0.057
6.94	-0.025
7.94	-0.012
9.94	-0.004

## N=C(N)CCO and acetylene, C#C, N···H

distance (Å)	interaction energy (eV)
1.78	-0.108
1.98	-0.204
2.18	-0.226
2.38	-0.214
2.58	-0.189
2.88	-0.147
3.18	-0.111
3.68	-0.069
4.18	-0.044
5.18	-0.020
6.18	-0.010
8.18	-0.004

## O=C1C[C@@H](Br)N1 and acetamide, CC(N)=O, H···O

distance (Å)	interaction energy (eV)
1.41	-0.242
1.61	-0.616
1.81	-0.696
2.01	-0.654
2.21	-0.570
2.51	-0.437
2.81	-0.327
3.31	-0.204
3.81	-0.132
4.81	-0.063
5.81	-0.034
7.81	-0.014